Enthalpies of homolysis, computed (isolated molecules, 298.15 K, some bonds left out, machine-learned potential, ±2 kJ/mol)

CC(=O)OC1CCCC(CN)N1

bond	radicals formed	enthalpy of homolysis (kJ/mol)
C-C	CC(=O)OC1CCC[CH]N1 + [CH2]N	315.3
C-O	CC([O])=O + NCC1CCC[CH]N1	360.8
C-N	[CH2]C1CCCC(OC(C)=O)N1 + amino radical ([NH2])	360.9
C-C	methyl radical ([CH3]) + NCC1CCCC(O[C]=O)N1	377.5
C-H	CC(=O)OC1CCC[C](CN)N1 + hydrogen atom ([H])	380.1
C-H	CC(=O)OC1CCCC([CH]N)N1 + hydrogen atom ([H])	386.4
C-H	CC(=O)O[C]1CCCC(CN)N1 + hydrogen atom ([H])	392.7
N-H	CC(=O)OC1CCCC(CN)[N]1 + hydrogen atom ([H])	404.4
C-H	CC(=O)OC1C[CH]CC(CN)N1 + hydrogen atom ([H])	416.3
N-H	CC(=O)OC1CCCC(C[NH])N1 + hydrogen atom ([H])	417.7
C-H	[CH2]C(=O)OC1CCCC(CN)N1 + hydrogen atom ([H])	418.1
C-H	CC(=O)OC1CC[CH]C(CN)N1 + hydrogen atom ([H])	418.3
C-O	acetyl radical (C[C]=O) + NCC1CCCC([O])N1	420.3
C-H	CC(=O)OC1[CH]CCC(CN)N1 + hydrogen atom ([H])	420.5

CC(=O)OC1CCCC(Cc2ccccc2)N1

bond	radicals formed	enthalpy of homolysis (kJ/mol)
C-C	CC(=O)OC1CCC[CH]N1 + benzyl radical ([CH2]c1ccccc1)	298.6
C-O	CC([O])=O + [CH]1CCCC(Cc2ccccc2)N1	365.9
C-H	CC(=O)OC1CCCC([CH]c2ccccc2)N1 + hydrogen atom ([H])	374.8
C-H	CC(=O)OC1CCC[C](Cc2ccccc2)N1 + hydrogen atom ([H])	380.8
C-C	methyl radical ([CH3]) + O=[C]OC1CCCC(Cc2ccccc2)N1	381.2
C-H	CC(=O)O[C]1CCCC(Cc2ccccc2)N1 + hydrogen atom ([H])	396.1
N-H	CC(=O)OC1CCCC(Cc2ccccc2)[N]1 + hydrogen atom ([H])	408.4
C-H	CC(=O)OC1CC[CH]C(Cc2ccccc2)N1 + hydrogen atom ([H])	413.5
C-H	[CH2]C(=O)OC1CCCC(Cc2ccccc2)N1 + hydrogen atom ([H])	416.5
C-H	CC(=O)OC1C[CH]CC(Cc2ccccc2)N1 + hydrogen atom ([H])	416.6
C-H	CC(=O)OC1[CH]CCC(Cc2ccccc2)N1 + hydrogen atom ([H])	417.8
C-O	acetyl radical (C[C]=O) + [O]C1CCCC(Cc2ccccc2)N1	417.8
C-C	[CH2]C1CCCC(OC(C)=O)N1 + phenyl radical ([c]1ccccc1)	436.0
C-H	CC(=O)OC1CCCC(Cc2[c]cccc2)N1 + hydrogen atom ([H])	464.0
C-H	CC(=O)OC1CCCC(Cc2cc[c]cc2)N1 + hydrogen atom ([H])	467.4
C-H	CC(=O)OC1CCCC(Cc2c[c]ccc2)N1 + hydrogen atom ([H])	470.4

CC(=O)OC1CCCC(N(C)C)N1

bond	radicals formed	enthalpy of homolysis (kJ/mol)
C-N	CC(=O)OC1CCC[CH]N1 + C[N]C	301.7
C-N	C[N]C1CCCC(OC(C)=O)N1 + methyl radical ([CH3])	334.6
C-O	CC([O])=O + CN(C)C1CCC[CH]N1	359.9
C-H	CC(=O)OC1CCC[C](N(C)C)N1 + hydrogen atom ([H])	380.7
C-H	CC(=O)O[C]1CCCC(N(C)C)N1 + hydrogen atom ([H])	391.3
C-C	methyl radical ([CH3]) + CN(C)C1CCCC(O[C]=O)N1	395.0
N-H	CC(=O)OC1CCCC(N(C)C)[N]1 + hydrogen atom ([H])	398.2
C-H	[CH2]N(C)C1CCCC(OC(C)=O)N1 + hydrogen atom ([H])	400.2
C-H	CC(=O)OC1C[CH]CC(N(C)C)N1 + hydrogen atom ([H])	406.2
C-H	[CH2]C(=O)OC1CCCC(N(C)C)N1 + hydrogen atom ([H])	412.2
C-O	acetyl radical (C[C]=O) + CN(C)C1CCCC([O])N1	412.7
C-H	CC(=O)OC1CC[CH]C(N(C)C)N1 + hydrogen atom ([H])	421.3
C-H	CC(=O)OC1[CH]CCC(N(C)C)N1 + hydrogen atom ([H])	423.9

CC(=O)OC1CCCC(N)N1

bond	radicals formed	enthalpy of homolysis (kJ/mol)
C-N	CC(=O)OC1CCC[CH]N1 + amino radical ([NH2])	343.4
C-O	CC([O])=O + NC1CCC[CH]N1	366.3
C-C	methyl radical ([CH3]) + NC1CCCC(O[C]=O)N1	385.2
C-H	CC(=O)OC1CCC[C](N)N1 + hydrogen atom ([H])	386.5
C-H	CC(=O)O[C]1CCCC(N)N1 + hydrogen atom ([H])	398.9
N-H	CC(=O)OC1CCCC(N)[N]1 + hydrogen atom ([H])	408.0
C-H	CC(=O)OC1[CH]CCC(N)N1 + hydrogen atom ([H])	416.4
C-O	acetyl radical (C[C]=O) + NC1CCCC([O])N1	419.1
C-H	[CH2]C(=O)OC1CCCC(N)N1 + hydrogen atom ([H])	419.4
C-H	CC(=O)OC1C[CH]CC(N)N1 + hydrogen atom ([H])	421.6
C-H	CC(=O)OC1CC[CH]C(N)N1 + hydrogen atom ([H])	431.4
N-H	CC(=O)OC1CCCC([NH])N1 + hydrogen atom ([H])	432.3

CC(=O)OC1CCCC([N+](=O)[O-])N1

bond	radicals formed	enthalpy of homolysis (kJ/mol)
C-N	CC(=O)OC1CCC[CH]N1 + O=[N+][O-]	232.3
C-O	CC([O])=O + O=[N+]([O-])C1CCC[CH]N1	361.7
C-C	methyl radical ([CH3]) + O=[C]OC1CCCC([N+](=O)[O-])N1	391.3
C-H	CC(=O)O[C]1CCCC([N+](=O)[O-])N1 + hydrogen atom ([H])	406.2
C-H	CC(=O)OC1[CH]CCC([N+](=O)[O-])N1 + hydrogen atom ([H])	415.6
C-H	[CH2]C(=O)OC1CCCC([N+](=O)[O-])N1 + hydrogen atom ([H])	416.3
C-H	CC(=O)OC1C[CH]CC([N+](=O)[O-])N1 + hydrogen atom ([H])	417.3
C-O	acetyl radical (C[C]=O) + [O]C1CCCC([N+](=O)[O-])N1	417.6
N-H	CC(=O)OC1CCCC([N+](=O)[O-])[N]1 + hydrogen atom ([H])	419.8

CC(C)(C)C1CCCC(Br)N1

bond	radicals formed	enthalpy of homolysis (kJ/mol)
C-Br	CC(C)(C)C1CCC[CH]N1 + bromine atom ([Br])	295.8
C-C	tert-butyl radical (C[C](C)C) + BrC1CCC[CH]N1	335.7
C-C	methyl radical ([CH3]) + C[C](C)C1CCCC(Br)N1	358.9
C-H	CC(C)(C)[C]1CCCC(Br)N1 + hydrogen atom ([H])	387.4
C-H	CC(C)(C)C1CCC[C](Br)N1 + hydrogen atom ([H])	403.3
N-H	CC(C)(C)C1CCCC(Br)[N]1 + hydrogen atom ([H])	413.1
C-H	CC(C)(C)C1[CH]CCC(Br)N1 + hydrogen atom ([H])	416.8
C-H	CC(C)(C)C1C[CH]CC(Br)N1 + hydrogen atom ([H])	417.7
C-H	[CH2]C(C)(C)C1CCCC(Br)N1 + hydrogen atom ([H])	426.4

CC(C)(C)C1CCCC(CN)N1

bond	radicals formed	enthalpy of homolysis (kJ/mol)
C-C	CC(C)(C)C1CCC[CH]N1 + [CH2]N	324.8
C-C	tert-butyl radical (C[C](C)C) + NCC1CCC[CH]N1	327.7
C-C	methyl radical ([CH3]) + C[C](C)C1CCCC(CN)N1	359.7
C-N	[CH2]C1CCCC(C(C)(C)C)N1 + amino radical ([NH2])	366.5
C-H	CC(C)(C)C1CCC[C](CN)N1 + hydrogen atom ([H])	377.0
C-H	CC(C)(C)[C]1CCCC(CN)N1 + hydrogen atom ([H])	380.4
N-H	CC(C)(C)C1CCCC(CN)[N]1 + hydrogen atom ([H])	394.0
C-H	CC(C)(C)C1CCCC([CH]N)N1 + hydrogen atom ([H])	396.7
C-H	CC(C)(C)C1C[CH]CC(CN)N1 + hydrogen atom ([H])	414.0
N-H	CC(C)(C)C1CCCC(C[NH])N1 + hydrogen atom ([H])	416.4
C-H	CC(C)(C)C1[CH]CCC(CN)N1 + hydrogen atom ([H])	417.3
C-H	CC(C)(C)C1CC[CH]C(CN)N1 + hydrogen atom ([H])	421.5
C-H	[CH2]C(C)(C)C1CCCC(CN)N1 + hydrogen atom ([H])	424.6